Calculated bond dissociation enthalpy by substituent (gas phase, 298.15 K, from a machine-learned potential, ±0.6 kcal/mol):

| substituent | molecule | product | bond dissociation enthalpy (kcal/mol) |
| --- | --- | --- | --- |
| ethynyl | C#CCOC(=O)NCCc1ccccc1 | C#C[CH]OC(=O)NCCc1ccccc1 + [H] | 86.8 |
| acetyl | CC(=O)COC(=O)NCCc1ccccc1 | CC(=O)[CH]OC(=O)NCCc1ccccc1 + [H] | 91.1 |
| dimethylamino | CN(C)COC(=O)NCCc1ccccc1 | CN(C)[CH]OC(=O)NCCc1ccccc1 + [H] | 96.7 |
| hydroxy | O=C(NCCc1ccccc1)OCO | O=C(NCCc1ccccc1)O[CH]O + [H] | 98.1 |
| bromo | O=C(NCCc1ccccc1)OCBr | O=C(NCCc1ccccc1)O[CH]Br + [H] | 99.3 |